Computed conformers of CSCC(=O)OC(=O)CC(F)F (gas phase, atoms numbered as in the SMILES, hydrogens last, from a machine-learned potential, ±0.1 kcal/mol)

| conformer | shape | ΔE (kcal/mol) |
| --- | --- | --- |
| 1 | C1-S2-C3-C4 -73°; S2-C3-C4-O5 90°; C3-C4-O6-C7 160°; C4-O6-C7-O8 144°; O6-C7-C9-C10 -151° | 0.00 |
| 2 | C1-S2-C3-C4 -62°; S2-C3-C4-O5 110°; C3-C4-O6-C7 -50°; C4-O6-C7-O8 -16°; O6-C7-C9-C10 -72° | 0.54 |
| 3 | C1-S2-C3-C4 69°; S2-C3-C4-O5 -93°; C3-C4-O6-C7 164°; C4-O6-C7-O8 -29°; O6-C7-C9-C10 -173° | 1.29 |
| 4 | C1-S2-C3-C4 -69°; S2-C3-C4-O5 91°; C3-C4-O6-C7 -162°; C4-O6-C7-O8 26°; O6-C7-C9-C10 170° | 1.30 |
| 5 | C1-S2-C3-C4 -75°; S2-C3-C4-O5 38°; C3-C4-O6-C7 -53°; C4-O6-C7-O8 -6°; O6-C7-C9-C10 -154° | 1.90 |